Enthalpies of isomers, computed (gas phase, 298.15 K, from a machine-learned potential, ±1.1 kJ/mol):

C12H17ClN4O4S

isomer: ΔH relative to the lowest isomer listed (kJ/mol)
NCc1ocnc1C(=O)CS(=O)(=O)[C@@H]1N[C@H]2[C@@H](Cl)CC[C@H]2N1: 0
NCc1ocnc1C(=O)CS(=O)(=O)[C@@H]1N[C@@H]2[C@H](Cl)CC[C@@H]2N1: 17
NCc1ocnc1C(=O)CS(=O)(=O)[C@@H]1N[C@@H]2[C@@H](Cl)CC[C@H]2N1: 52
NCc1ocnc1C(=O)CS(=O)(=O)[C@@H]1N[C@@H]2[C@H](CC[C@@H]2Cl)N1: 55

C7H12ClNO

CN(C)[C@@H]1CC[C@H](Cl)C1=O: 0
CN(C)[C@@H]1CC[C@@H](Cl)C1=O: 3